## Geometry of C[C@@]1(/C=C/c2cncc3c2CC3)C[C@H]1CO, C14H17NO (computed, isolated molecules, Å, at the energy minimum)

Rotational constants (GHz): 1.135, 0.237, 0.212

33
C[C@@]1(/C=C/c2cncc3c2CC3)C[C@H]1CO
C 1.220 0.161 0.261
C -1.378 1.998 1.527
C 1.746 -3.400 -0.947
H 0.078 -4.847 -1.136
H -0.448 -2.057 -2.252
H -1.363 1.103 2.136
H 3.690 -0.731 0.829
H -0.300 2.759 -1.707
C -0.056 2.705 1.369
H -4.526 2.431 1.223
H -0.082 3.780 1.252
C 1.120 -2.190 -0.701
C 1.774 -1.154 -0.046
O -3.690 1.998 1.045
C -2.648 2.780 1.619
C 3.095 -1.478 0.314
H 0.786 2.333 1.932
H 0.664 -4.228 -2.694
N 3.717 -2.638 0.084
C -0.603 1.892 0.231
C -0.176 -2.618 -1.359
H -2.549 3.735 1.096
H -1.891 2.017 -1.489
C 3.052 -3.617 -0.550
H -2.866 2.998 2.669
C 0.532 -3.995 -1.639
H -1.038 -2.673 -0.695
H -0.665 -0.114 -0.613
C -0.014 0.564 -0.067
C -1.115 2.606 -1.000
H 1.880 0.843 0.787
H 3.591 -4.540 -0.718
H -1.535 3.580 -0.759